## Calculated electron affinities of radicals (gas phase, 298.15 K, ±0.02 eV)

{"radical": "[CH2]C(=O)NC1(C)CCC1", "anion": "[CH2-]C(=O)NC1(C)CCC1", "electron_affinity_ev": 1.584}
{"radical": "CC(=O)[N]C1(C)CCC1", "anion": "CC(=O)[N-]C1(C)CCC1", "electron_affinity_ev": 2.702}